# Conformers, calculated (isolated molecules, atoms numbered as in the SMILES, hydrogens last, machine-learned potential, ±0.4 kJ/mol)

## O=Cc1cccnc1Br

| conformer | shape | energy above the lowest (kJ/mol) |
| --- | --- | --- |
| 1 | O1-C2-C3-C4 -1° | 0.0 |
| 2 | O1-C2-C3-C4 -180° | 15.2 |

13
O=Cc1cccnc1Br conformer 1, 0.0 kJ/mol
O -1.6744 1.8344 -1.6452
C -0.5385 1.7359 -1.2400
C -0.0958 0.5922 -0.4009
C -1.0234 -0.3912 -0.0614
C -0.6296 -1.4598 0.7245
C 0.6930 -1.5092 1.1477
N 1.6028 -0.5813 0.8344
C 1.2038 0.4275 0.0848
Br 2.5522 1.7020 -0.3147
H 0.2196 2.4935 -1.4754
H -2.0355 -0.2842 -0.4268
H -1.3227 -2.2375 1.0072
H 1.0486 -2.3223 1.7659

13
O=Cc1cccnc1Br conformer 2, 15.2 kJ/mol
O 2.0240 0.2114 2.3886
C 0.8839 0.1053 2.0140
C 0.4047 0.0443 0.6096
C -0.9719 -0.0766 0.4339
C -1.5127 -0.1419 -0.8397
C -0.6366 -0.0830 -1.9125
N 0.6889 0.0329 -1.7775
C 1.1872 0.0943 -0.5563
Br 3.0612 0.2562 -0.4826
H 0.0545 0.0411 2.7432
H -1.6078 -0.1183 1.3095
H -2.5758 -0.2357 -1.0000
H -0.9996 -0.1298 -2.9303

## O=Cc1cccnc1C1CC1

| conformer | shape | energy above the lowest (kJ/mol) |
| --- | --- | --- |
| 1 | O1-C2-C3-C4 -177°; N7-C8-C9-C10 -33° | 0.0 |
| 2 | O1-C2-C3-C4 1°; N7-C8-C9-C10 -35° | 0.3 |
| 3 | O1-C2-C3-C4 0°; N7-C8-C9-C10 143° | 19.8 |
| 4 | O1-C2-C3-C4 178°; N7-C8-C9-C10 143° | 24.3 |

## O=Cc1cccnc1Oc1ccccc1

| conformer | shape | energy above the lowest (kJ/mol) |
| --- | --- | --- |
| 1 | O1-C2-C3-C4 0°; N7-C8-O9-C10 7°; C8-O9-C10-C11 -103° | 0.0 |
| 2 | O1-C2-C3-C4 1°; N7-C8-O9-C10 7°; C8-O9-C10-C11 -114° | 0.0 |
| 3 | O1-C2-C3-C4 0°; N7-C8-O9-C10 0°; C8-O9-C10-C11 -179° | 10.2 |

## O=Cc1ncccc1-c1cccs1

| conformer | shape | energy above the lowest (kJ/mol) |
| --- | --- | --- |
| 1 | O1-C2-C3-N4 176°; C7-C8-C9-C10 -131° | 0.0 |
| 2 | O1-C2-C3-N4 -29°; C7-C8-C9-C10 133° | 5.8 |

## O=Cc1ncccc1Br

| conformer | shape | energy above the lowest (kJ/mol) |
| --- | --- | --- |
| 1 | O1-C2-C3-N4 -180° | 0.0 |
| 2 | O1-C2-C3-N4 1° | 9.2 |

13
O=Cc1ncccc1Br conformer 1, 0.0 kJ/mol
O -0.4691 -0.8595 3.0649
C -0.1604 0.0752 2.3693
C -0.0476 0.0642 0.8795
N 0.3193 1.2607 0.3954
C 0.4596 1.4084 -0.9169
C 0.2384 0.3741 -1.8205
C -0.1400 -0.8649 -1.3318
C -0.2846 -1.0281 0.0417
Br -0.7905 -2.7255 0.6699
H 0.0778 1.0682 2.7825
H 0.7591 2.3894 -1.2596
H 0.3602 0.5369 -2.8812
H -0.3222 -1.6989 -1.9932

13
O=Cc1ncccc1Br conformer 2, 9.2 kJ/mol
O -0.8399 2.5910 1.7609
C -1.1569 1.9040 0.8236
C -0.3586 0.7157 0.3767
N 0.7410 0.4441 1.0917
C 1.4855 -0.5962 0.7431
C 1.1830 -1.4296 -0.3330
C 0.0507 -1.1601 -1.0799
C -0.7290 -0.0676 -0.7161
Br -2.2693 0.2969 -1.7526
H -2.0625 2.1156 0.2388
H 2.3647 -0.7764 1.3474
H 1.8216 -2.2658 -0.5764
H -0.2305 -1.7715 -1.9242

## O=Cc1ncccc1F

| conformer | shape | energy above the lowest (kJ/mol) |
| --- | --- | --- |
| 1 | O1-C2-C3-N4 -180° | 0.0 |
| 2 | O1-C2-C3-N4 -1° | 8.9 |

13
O=Cc1ncccc1F conformer 1, 0.0 kJ/mol
O 1.3496 -0.9109 2.7668
C 0.8624 0.0481 2.2214
C 0.3106 0.0643 0.8378
N -0.1744 1.2523 0.4531
C -0.6868 1.3684 -0.7676
C -0.7444 0.3098 -1.6705
C -0.2474 -0.9253 -1.2863
C 0.2837 -1.0375 -0.0143
F 0.7661 -2.2120 0.3765
H 0.7786 1.0316 2.7111
H -1.0663 2.3442 -1.0371
H -1.1699 0.4526 -2.6525
H -0.2618 -1.7857 -1.9384

13
O=Cc1ncccc1F conformer 2, 8.9 kJ/mol
O -1.1972 2.2053 -2.0779
C -1.4530 1.5133 -1.1249
C -0.4619 0.5911 -0.4919
N 0.7647 0.5180 -1.0230
C 1.6440 -0.3016 -0.4620
C 1.3608 -1.0920 0.6536
C 0.0974 -1.0269 1.2139
C -0.8098 -0.1696 0.6176
F -2.0454 -0.0771 1.1282
H -2.4493 1.5222 -0.6602
H 2.6239 -0.3336 -0.9185
H 2.1178 -1.7402 1.0690
H -0.1918 -1.6087 2.0760